Calculated geometry and vibrations (isolated molecules, Å, at the energy minimum):

FCS, CH3FS:

6
FCS CH3FS
F 0.173 -0.761 -1.313
C -0.357 0.025 -0.311
S 0.291 -0.391 1.303
H -0.149 1.062 -0.554
H -1.430 -0.149 -0.271
H 1.472 0.215 1.146

Frequencies (harmonic, cm-1): 288, 380, 738, 816, 1036, 1082, 1278, 1367, 1491, 2713, 3088, 3157
Zero-point energy: 104 kJ/mol
Entropy at 298.15 K (vibrations below 60 cm^-1 counted as 60): 271.7 J/(mol K)
Rotational constants (GHz): 37.392, 5.483, 5.089

CC(C)(C)C/C=C/CS, C8H16S:

25
CC(C)(C)C/C=C/CS C8H16S
C -0.189 2.177 -0.060
C -0.967 0.905 -0.391
C -0.420 0.286 -1.673
C -2.439 1.258 -0.590
C -0.874 -0.104 0.770
C 0.513 -0.554 1.106
C 0.965 -1.795 0.916
C 2.359 -2.221 1.224
S 3.259 -2.763 -0.265
H 0.876 1.977 0.053
H -0.307 2.911 -0.858
H -0.553 2.625 0.867
H -0.522 0.985 -2.505
H 0.633 0.028 -1.571
H -0.965 -0.624 -1.928
H -2.558 1.974 -1.404
H -2.859 1.702 0.314
H -3.023 0.369 -0.833
H -1.328 0.357 1.653
H -1.481 -0.978 0.519
H 1.190 0.183 1.527
H 0.312 -2.549 0.487
H 2.913 -1.425 1.719
H 2.374 -3.097 1.872
H 3.092 -1.627 -0.950

Frequencies (harmonic, cm-1): 25, 48, 109, 118, 197, 231, 235, 267, 277, 294, 315, 334, 371, 395, 413, 465, 547, 697, 751, 796, 839, 898, 932, 951, 952, 960, 984, 1004, 1034, 1055, 1099, 1108, 1168, 1228, 1238, 1270, 1283, 1311, 1326, 1342, 1373, 1401, 1402, 1428, 1477, 1480, 1486, 1490, 1493, 1510, 1514, 1523, 1716, 2706, 3012, 3022, 3024, 3029, 3061, 3062, 3097, 3098, 3100, 3103, 3106, 3110, 3117, 3134, 3150
Zero-point energy: 581 kJ/mol
Entropy at 298.15 K (vibrations below 60 cm^-1 counted as 60): 445.2 J/(mol K)
Rotational constants (GHz): 2.795, 0.530, 0.504

COCC(=O)OCC1CC1, C7H12O3:

22
COCC(=O)OCC1CC1 C7H12O3
C -2.367 -2.031 -1.612
O -3.061 -1.064 -0.845
C -2.355 -0.660 0.284
C -1.190 0.264 -0.023
O -0.835 0.601 -1.121
O -0.621 0.655 1.128
C 0.539 1.507 1.018
C 1.799 0.707 1.073
C 2.329 0.090 -0.191
C 3.023 1.278 0.414
H -1.451 -1.618 -2.034
H -3.033 -2.330 -2.415
H -2.126 -2.905 -1.000
H -1.963 -1.513 0.850
H -3.045 -0.123 0.934
H 0.479 2.068 0.087
H 0.462 2.188 1.861
H 1.952 0.155 1.990
H 1.754 0.249 -1.090
H 2.818 -0.868 -0.114
H 2.919 2.227 -0.091
H 3.973 1.123 0.899

Frequencies (harmonic, cm-1): 39, 50, 84, 85, 138, 172, 238, 253, 321, 338, 376, 438, 549, 590, 705, 783, 816, 851, 891, 941, 947, 970, 1023, 1042, 1046, 1058, 1086, 1138, 1176, 1184, 1206, 1214, 1225, 1239, 1248, 1318, 1321, 1380, 1413, 1445, 1467, 1478, 1486, 1497, 1500, 1521, 1523, 1809, 3003, 3007, 3077, 3091, 3108, 3134, 3148, 3150, 3155, 3175, 3236, 3251
Zero-point energy: 491 kJ/mol
Entropy at 298.15 K (vibrations below 60 cm^-1 counted as 60): 434.2 J/(mol K)
Rotational constants (GHz): 3.027, 0.653, 0.594

CP(C)c1nc(B(O)O)ccc1F, C7H10BFNO2P:

23
CP(C)c1nc(B(O)O)ccc1F C7H10BFNO2P
C -1.106 2.963 -0.427
P 0.584 2.282 -0.170
C 0.966 1.753 -1.879
C 0.140 0.652 0.552
N 0.453 -0.474 -0.094
C 0.187 -1.673 0.470
B 0.611 -2.907 -0.405
O 1.187 -2.694 -1.613
O 0.390 -4.165 0.060
C -0.416 -1.780 1.720
C -0.749 -0.623 2.416
C -0.455 0.579 1.813
F -0.746 1.721 2.454
H -1.560 3.194 0.534
H -1.745 2.272 -0.976
H -1.017 3.891 -0.990
H 1.091 2.651 -2.483
H 0.178 1.132 -2.303
H 1.901 1.198 -1.891
H 1.252 -1.741 -1.754
H 0.686 -4.833 -0.561
H -0.616 -2.757 2.136
H -1.213 -0.642 3.391

Frequencies (harmonic, cm-1): 44, 62, 96, 101, 119, 174, 190, 213, 227, 244, 271, 299, 321, 353, 441, 469, 509, 516, 517, 596, 654, 684, 689, 706, 726, 736, 784, 834, 862, 873, 887, 924, 973, 983, 1021, 1064, 1107, 1131, 1178, 1249, 1278, 1316, 1329, 1374, 1396, 1461, 1462, 1467, 1475, 1483, 1490, 1609, 1625, 3036, 3038, 3122, 3126, 3141, 3144, 3204, 3217, 3760, 3861
Zero-point energy: 450 kJ/mol
Entropy at 298.15 K (vibrations below 60 cm^-1 counted as 60): 484.8 J/(mol K)
Rotational constants (GHz): 1.096, 0.478, 0.348

COc1nc2c3c(c(C#N)cc2[nH]1)CC[C@]3(O)CC[C@H]1CCOC1, C18H21N3O3:

45
COc1nc2c3c(c(C#N)cc2[nH]1)CC[C@]3(O)CC[C@H]1CCOC1 C18H21N3O3
C -2.557 -1.624 -3.906
O -2.472 -0.194 -3.852
C -2.147 0.289 -2.665
N -1.898 -0.386 -1.575
C -1.617 0.602 -0.638
C -1.293 0.485 0.706
C -1.065 1.632 1.446
C -1.154 2.903 0.856
C -0.912 4.069 1.651
N -0.714 5.004 2.307
C -1.482 3.046 -0.498
C -1.708 1.882 -1.212
N -2.053 1.642 -2.534
C -0.701 1.279 2.864
C -1.067 -0.217 2.960
C -1.118 -0.768 1.522
O -2.251 -1.627 1.417
C 0.134 -1.540 1.101
C 1.435 -0.753 1.195
C 2.629 -1.507 0.616
C 2.588 -1.597 -0.913
C 3.155 -0.242 -1.344
O 3.935 0.242 -0.250
C 3.924 -0.727 0.793
H -3.300 -1.981 -3.198
H -1.592 -2.065 -3.671
H -2.850 -1.856 -4.923
H -1.551 4.027 -0.945
H -2.217 2.306 -3.268
H -1.235 1.888 3.592
H 0.365 1.447 3.028
H -0.378 -0.779 3.588
H -2.068 -0.328 3.373
H -2.361 -1.837 0.484
H 0.190 -2.434 1.727
H -0.026 -1.876 0.073
H 1.645 -0.519 2.242
H 1.336 0.204 0.675
H 2.701 -2.496 1.073
H 1.591 -1.770 -1.313
H 3.235 -2.405 -1.254
H 3.784 -0.320 -2.231
H 2.363 0.483 -1.544
H 3.984 -0.194 1.742
H 4.792 -1.389 0.703

Frequencies (harmonic, cm-1): 15, 17, 33, 61, 70, 75, 108, 112, 118, 124, 145, 160, 173, 197, 218, 223, 229, 256, 301, 343, 354, 360, 381, 391, 397, 416, 423, 442, 463, 471, 491, 557, 586, 623, 643, 674, 676, 682, 721, 735, 738, 776, 780, 810, 818, 845, 872, 888, 909, 925, 928, 937, 977, 990, 995, 1006, 1017, 1024, 1067, 1075, 1085, 1101, 1116, 1117, 1125, 1143, 1172, 1189, 1198, 1201, 1214, 1218, 1224, 1232, 1254, 1259, 1275, 1281, 1297, 1307, 1315, 1326, 1330, 1336, 1358, 1367, 1375, 1398, 1406, 1414, 1421, 1460, 1478, 1480, 1487, 1492, 1496, 1500, 1501, 1506, 1510, 1520, 1526, 1542, 1612, 1644, 1690, 2274, 3001, 3021, 3028, 3031, 3046, 3052, 3059, 3065, 3067, 3069, 3076, 3082, 3094, 3094, 3117, 3123, 3149, 3186, 3208, 3678, 3785
Zero-point energy: 979 kJ/mol
Entropy at 298.15 K (vibrations below 60 cm^-1 counted as 60): 645.5 J/(mol K)
Rotational constants (GHz): 0.237, 0.213, 0.161

COc1nc2c3c(c(C#N)cc2[nH]1)CC[C@]3(O)CC[C@@H]1CCOC1, C18H21N3O3:

45
COc1nc2c3c(c(C#N)cc2[nH]1)CC[C@]3(O)CC[C@@H]1CCOC1 C18H21N3O3
C 1.112 -4.183 -2.532
O 0.109 -3.428 -3.224
C -0.525 -2.545 -2.472
N -0.333 -2.302 -1.204
C -1.249 -1.294 -0.924
C -1.511 -0.640 0.270
C -2.492 0.336 0.305
C -3.219 0.669 -0.850
C -4.226 1.686 -0.780
N -5.036 2.511 -0.706
C -2.976 0.019 -2.066
C -1.990 -0.954 -2.069
N -1.492 -1.786 -3.060
C -2.592 0.931 1.685
C -1.770 -0.046 2.552
C -0.839 -0.826 1.604
O -0.840 -2.193 2.006
C 0.603 -0.315 1.583
C 0.762 1.158 1.224
C 2.220 1.578 1.139
C 2.442 3.041 0.764
C 3.882 3.021 0.283
O 4.068 1.749 -0.339
C 3.003 0.876 0.032
H 1.543 -4.840 -3.278
H 0.658 -4.756 -1.728
H 1.864 -3.515 -2.121
H -3.544 0.277 -2.948
H -1.766 -1.845 -4.023
H -3.624 1.023 2.022
H -2.165 1.936 1.691
H -2.431 -0.778 3.013
H -1.218 0.457 3.345
H -0.380 -2.690 1.322
H 1.031 -0.508 2.570
H 1.156 -0.928 0.865
H 0.284 1.362 0.261
H 0.254 1.778 1.967
H 2.712 1.384 2.097
H 1.771 3.316 -0.053
H 2.279 3.727 1.593
H 4.110 3.796 -0.447
H 4.575 3.118 1.123
H 3.427 -0.078 0.342
H 2.355 0.703 -0.835

Frequencies (harmonic, cm-1): 18, 21, 39, 61, 66, 82, 97, 113, 117, 126, 142, 159, 164, 184, 215, 221, 229, 260, 289, 342, 352, 359, 375, 392, 411, 416, 430, 442, 460, 468, 487, 558, 586, 594, 625, 648, 672, 675, 683, 721, 739, 776, 780, 810, 818, 864, 872, 896, 908, 926, 931, 963, 979, 985, 992, 1006, 1012, 1057, 1066, 1084, 1096, 1105, 1117, 1120, 1143, 1153, 1173, 1189, 1195, 1199, 1211, 1220, 1224, 1243, 1255, 1275, 1276, 1284, 1300, 1308, 1316, 1322, 1331, 1353, 1356, 1366, 1386, 1392, 1408, 1418, 1424, 1460, 1478, 1480, 1487, 1493, 1494, 1496, 1500, 1505, 1510, 1519, 1528, 1539, 1612, 1644, 1690, 2273, 2990, 3013, 3016, 3020, 3025, 3045, 3045, 3056, 3066, 3069, 3079, 3083, 3094, 3096, 3114, 3123, 3150, 3187, 3207, 3683, 3782
Zero-point energy: 978 kJ/mol
Entropy at 298.15 K (vibrations below 60 cm^-1 counted as 60): 649.0 J/(mol K)
Rotational constants (GHz): 0.241, 0.189, 0.141